**Electron affinities of radicals, calculated (gas phase, 298.15 K, machine-learned potential, ±1.8 kJ/mol)**

radical: anion; electron affinity (kJ/mol)
- CSCC=C[NH]: CSCC=C[NH-]; 148.6
- CSCC=C[O]: CSCC=C[O-]; 201.4